**Enthalpies of homolysis of C#Cc1nnc(C=C)s1, computed (gas phase, 298.15 K, some bonds left out, ±2 kJ/mol)**

| bond | radicals formed | enthalpy of homolysis (kJ/mol) |
| --- | --- | --- |
| C-H | [CH]=Cc1nnc(C#C)s1 + [H] (hydrogen atom) | 467 |
| C-C | C#Cc1nn[c]s1 + [CH]=C (vinyl radical) | 499 |
| C-H | [C]#Cc1nnc(C=C)s1 + [H] (hydrogen atom) | 553 |
| C-C | [C]#C + C=Cc1nn[c]s1 | 578 |